## Computed effects of one substituent (isolated molecules, 298.15 K, ±0.6 kcal/mol)

### Bond dissociation enthalpy

substituent: molecule | product | bond dissociation enthalpy (kcal/mol)
H: CC(C)CCF | CC(C)[CH]CF + [H] | 99.5
acetyl: CC(=O)C(F)CC(C)C | CC(=O)C(F)[CH]C(C)C + [H] | 99.8
methyl: CC(C)CC(C)F | CC(C)[CH]C(C)F + [H] | 100.2
propargyl: C#CCC(F)CC(C)C | C#CCC(F)[CH]C(C)C + [H] | 100.5
4-(trifluoromethyl)phenyl: CC(C)CC(F)c1ccc(C(F)(F)F)cc1 | CC(C)[CH]C(F)c1ccc(C(F)(F)F)cc1 + [H] | 100.5
difluoromethyl: CC(C)CC(F)C(F)F | CC(C)[CH]C(F)C(F)F + [H] | 100.7

substituent: molecule | product | bond dissociation enthalpy (kcal/mol)
hydroxymethyl: O=C(NCF)c1cccc(CO)c1 | O=C([N]CF)c1cccc(CO)c1 + [H] | 105.9
mercapto: O=C(NCF)c1cccc(S)c1 | O=C([N]CF)c1cccc(S)c1 + [H] | 106.0
methylthio: CSc1cccc(C(=O)NCF)c1 | CSc1cccc(C(=O)[N]CF)c1 + [H] | 106.0
vinyl: C=Cc1cccc(C(=O)NCF)c1 | C=Cc1cccc(C(=O)[N]CF)c1 + [H] | 106.1
ethyl: CCc1cccc(C(=O)NCF)c1 | CCc1cccc(C(=O)[N]CF)c1 + [H] | 107.2
isopropyl: CC(C)c1cccc(C(=O)NCF)c1 | CC(C)c1cccc(C(=O)[N]CF)c1 + [H] | 107.8
H: O=C(NCF)c1ccccc1 | O=C([N]CF)c1ccccc1 + [H] | 107.8
cyclopropyl: O=C(NCF)c1cccc(C2CC2)c1 | O=C([N]CF)c1cccc(C2CC2)c1 + [H] | 107.9
phenyl: O=C(NCF)c1cccc(-c2ccccc2)c1 | O=C([N]CF)c1cccc(-c2ccccc2)c1 + [H] | 107.9
dimethylamino: CN(C)c1cccc(C(=O)NCF)c1 | CN(C)c1cccc(C(=O)[N]CF)c1 + [H] | 107.9
tert-butyl: CC(C)(C)c1cccc(C(=O)NCF)c1 | CC(C)(C)c1cccc(C(=O)[N]CF)c1 + [H] | 108.0
methoxy: COc1cccc(C(=O)NCF)c1 | COc1cccc(C(=O)[N]CF)c1 + [H] | 108.0
chloro: O=C(NCF)c1cccc(Cl)c1 | O=C([N]CF)c1cccc(Cl)c1 + [H] | 108.0
fluoro: O=C(NCF)c1cccc(F)c1 | O=C([N]CF)c1cccc(F)c1 + [H] | 108.0
methyl: Cc1cccc(C(=O)NCF)c1 | Cc1cccc(C(=O)[N]CF)c1 + [H] | 108.0
amino: Nc1cccc(C(=O)NCF)c1 | Nc1cccc(C(=O)[N]CF)c1 + [H] | 108.1
bromo: O=C(NCF)c1cccc(Br)c1 | O=C([N]CF)c1cccc(Br)c1 + [H] | 108.1
hydroxy: O=C(NCF)c1cccc(O)c1 | O=C([N]CF)c1cccc(O)c1 + [H] | 108.1
ethynyl: C#Cc1cccc(C(=O)NCF)c1 | C#Cc1cccc(C(=O)[N]CF)c1 + [H] | 108.1
carbamoyl: NC(=O)c1cccc(C(=O)NCF)c1 | NC(=O)c1cccc(C(=O)[N]CF)c1 + [H] | 108.1
aminomethyl: NCc1cccc(C(=O)NCF)c1 | NCc1cccc(C(=O)[N]CF)c1 + [H] | 108.2
cyano: N#Cc1cccc(C(=O)NCF)c1 | N#Cc1cccc(C(=O)[N]CF)c1 + [H] | 108.2
acetyl: CC(=O)c1cccc(C(=O)NCF)c1 | CC(=O)c1cccc(C(=O)[N]CF)c1 + [H] | 108.2
trifluoromethyl: O=C(NCF)c1cccc(C(F)(F)F)c1 | O=C([N]CF)c1cccc(C(F)(F)F)c1 + [H] | 108.3
formyl: O=Cc1cccc(C(=O)NCF)c1 | O=Cc1cccc(C(=O)[N]CF)c1 + [H] | 108.4
acetamido: CC(=O)Nc1cccc(C(=O)NCF)c1 | CC(=O)Nc1cccc(C(=O)[N]CF)c1 + [H] | 108.4
methoxycarbonyl: COC(=O)c1cccc(C(=O)NCF)c1 | COC(=O)c1cccc(C(=O)[N]CF)c1 + [H] | 108.4
benzyl: O=C(NCF)c1cccc(Cc2ccccc2)c1 | O=C([N]CF)c1cccc(Cc2ccccc2)c1 + [H] | 108.5
acetoxy: CC(=O)Oc1cccc(C(=O)NCF)c1 | CC(=O)Oc1cccc(C(=O)[N]CF)c1 + [H] | 108.5
carboxy: O=C(O)c1cccc(C(=O)NCF)c1 | O=C(O)c1cccc(C(=O)[N]CF)c1 + [H] | 108.5
nitro: O=C(NCF)c1cccc([N+](=O)[O-])c1 | O=C([N]CF)c1cccc([N+](=O)[O-])c1 + [H] | 108.6
methylsulfonyl: CS(=O)(=O)c1cccc(C(=O)NCF)c1 | CS(=O)(=O)c1cccc(C(=O)[N]CF)c1 + [H] | 108.9

### Oxidation of the C(=O)-H group with hydrogen peroxide with OO

substituent: molecule | product | reaction enthalpy (kcal/mol)
acetamido: CC(=O)NCN(C=O)C[SiH3] | CC(=O)NCN(C[SiH3])C(=O)O + O | -82.7
cyanomethyl: N#CCCN(C=O)C[SiH3] | N#CCCN(C[SiH3])C(=O)O + O | -82.5
4-chlorophenyl: O=CN(C[SiH3])Cc1ccc(Cl)cc1 | O=C(O)N(C[SiH3])Cc1ccc(Cl)cc1 + O | -82.3
trifluoromethyl: O=CN(C[SiH3])CC(F)(F)F | O=C(O)N(C[SiH3])CC(F)(F)F + O | -82.2
carboxymethyl: O=CN(C[SiH3])CCC(=O)O | O=C(O)CCN(C[SiH3])C(=O)O + O | -81.9
H: CN(C=O)C[SiH3] | CN(C[SiH3])C(=O)O + O | -81.6